# Electron affinities of radicals (computed, gas phase, 298.15 K, from a machine-learned potential, ±2 kJ/mol)

radical: anion; electron affinity (kJ/mol)
- COC(=O)O[CH]C(N)=O: COC(=O)O[CH-]C(N)=O; 154
- COC(=O)OCC([NH])=O: COC(=O)OCC([NH-])=O; 311